**Calculated heats of reaction (gas phase, 298.15 K, ±0.02 eV)**

reaction	ΔH (eV)	Gibbs energy of reaction (eV)
BrC1OCOO1 + ClCl (chlorine) → ClC1(Br)OCOO1 + Cl (hydrogen chloride)	-1.080	-1.052
BrC1OCOO1 + ClCl (chlorine) → ClC1OOC(Br)O1 + Cl (hydrogen chloride)	-1.352	-1.328
BrC1OCOO1 + N (ammonia) → NC1OCOO1 + Br (hydrogen bromide)	-0.230	-0.196
BrC1OCOO1 + Cl (hydrogen chloride) → ClC1OCOO1 + Br (hydrogen bromide)	0.030	0.031
O=[N+]([O-])C=Cc1cccs1 + 3 [H][H] (hydrogen) → NC=Cc1cccs1 + 2 O (water)	-4.763	-4.613
O=[N+]([O-])C=Cc1cccs1 + O (water) → O=[N+]([O-])C(O)Cc1cccs1	-0.498	0.002
O=[N+]([O-])C=Cc1cccs1 + Br (hydrogen bromide) → O=[N+]([O-])C(Br)Cc1cccs1	-0.422	0.047
O=[N+]([O-])C=Cc1cccs1 + O (water) → O=[N+]([O-])CC(O)c1cccs1	-0.321	0.175